Computed positions (Å), a molecule relaxed and distorted. Atoms in the order of the SMILES, hydrogens last

CC(=O)OCOC(=O)/C=C/C(C)C:

Relaxed:
atom x y z
C1 -2.839 -2.602 -3.314
C2 -1.666 -1.691 -3.492
O3 -0.638 -1.962 -4.048
O4 -1.919 -0.478 -2.930
C5 -0.860 0.453 -2.992
O6 0.066 0.211 -1.957
C7 -0.242 0.764 -0.751
O8 -1.214 1.448 -0.564
C9 0.783 0.406 0.246
C10 0.701 0.867 1.495
C11 1.684 0.578 2.583
C12 0.983 -0.119 3.749
C13 2.342 1.875 3.051
H14 -3.724 -2.147 -3.752
H15 -3.032 -2.741 -2.253
H16 -2.631 -3.555 -3.787
H17 -0.309 0.339 -3.917
H18 -1.316 1.429 -2.874
H19 1.590 -0.232 -0.084
H20 -0.142 1.506 1.747
H21 2.454 -0.086 2.185
H22 0.536 -1.061 3.436
H23 1.691 -0.321 4.552
H24 0.191 0.516 4.150
H25 1.590 2.567 3.435
H26 3.054 1.674 3.851
H27 2.868 2.367 2.234

140.7 kJ/mol higher:
atom x y z
C1 -2.794 -2.591 -3.323
C2 -1.696 -1.699 -3.534
O3 -0.641 -1.949 -4.069
O4 -1.881 -0.476 -2.921
C5 -0.828 0.527 -3.050
O6 0.121 0.218 -1.999
C7 -0.226 0.761 -0.737
O8 -1.249 1.426 -0.613
C9 0.802 0.373 0.266
C10 0.695 0.899 1.454
C11 1.721 0.560 2.592
C12 0.949 -0.143 3.799
C13 2.379 1.861 3.077
H14 -3.774 -2.141 -3.709
H15 -3.002 -2.718 -2.293
H16 -2.621 -3.574 -3.763
H17 -0.397 0.374 -3.922
H18 -1.313 1.391 -2.853
H19 1.576 -0.291 -0.121
H20 -0.043 1.485 1.787
H21 2.416 -0.113 2.143
H22 0.539 -1.060 3.410
H23 1.680 -0.351 4.576
H24 0.184 0.552 4.097
H25 1.634 2.648 3.458
H26 3.024 1.727 3.826
H27 2.831 2.350 2.221